Bonds broken and formed, calculated (isolated molecules, 298.15 K, bond dissociation enthalpies in kJ/mol, from a machine-learned potential, ±3 kJ/mol):

[N-]=[N+]=CC(=O)CCCl + CCl → CC=[N+]=[N-] + O=C(Cl)CCCl
Broken: C-C in [N-]=[N+]=CC(=O)CCCl 374, C-Cl in CCl 350
Formed: C-C in CC=[N+]=[N-] 360, C-Cl in O=C(Cl)CCCl 352
ΔH = 724 - 712 = 12 kJ/mol

CSCNC(=O)c1cccc(C#N)c1 + ClCl → Cl + CSCNC(=O)c1cc(Cl)cc(C#N)c1
Broken: H-C in CSCNC(=O)c1cccc(C#N)c1 475, Cl-Cl in ClCl 242
Formed: H-Cl in Cl 431, C-Cl in CSCNC(=O)c1cc(Cl)cc(C#N)c1 402
ΔH = 717 - 833 = -116 kJ/mol

C=Cc1cc(-c2ccccc2)on1 + CCl → C=Cc1cc(C)on1 + Clc1ccccc1
Broken: C-C in C=Cc1cc(-c2ccccc2)on1 529, C-Cl in CCl 350
Formed: C-C in C=Cc1cc(C)on1 471, C-Cl in Clc1ccccc1 405
ΔH = 879 - 876 = 3 kJ/mol